**Heats of reaction, calculated (isolated molecules, 298.15 K, ±0.03 eV)**

reaction	type	ΔH (eV)
SCC(Cl)c1ccc(Cl)cc1 → SC=Cc1ccc(Cl)cc1 + Cl	reverse of the addition of hydrogen chloride to the C=C bond	0.528
O=[N+]([O-])c1cccc(C=CS)c1 + O → SC=Cc1ccccc1 + O[N+](=O)[O-]	reverse of the nitration of the aromatic ring with nitric acid	1.322
[N-]=[N+]=NC(=O)C1CC=CCC1Br → [N-]=[N+]=NC(=O)C=CBr + C=CC=C	reverse of the Diels-Alder reaction with 1,3-butadiene	1.833